Interaction energies, computed (gas phase, molecules kept rigid in the shapes that they have in contact, zero with the same shapes far apart, from a machine-learned potential, ±0.004 eV):

**COCC(C)=S and ammonia (N), S···H**

distance (Å): interaction energy (eV)
2.39: -0.100
2.59: -0.150
2.79: -0.162
2.99: -0.154
3.19: -0.138
3.49: -0.111
3.79: -0.086
4.29: -0.056
4.79: -0.038
5.79: -0.019
6.79: -0.011
8.79: -0.004

**acetic acid (CC(=O)O) and chloroform (ClC(Cl)Cl), H···Cl**

2.02: -0.086
2.22: -0.246
2.42: -0.281
2.62: -0.263
2.82: -0.227
3.12: -0.170
3.42: -0.124
3.92: -0.073
4.42: -0.045
5.42: -0.020
6.42: -0.010
8.42: -0.004

**carbon dioxide (O=C=O) and chlorine (ClCl), C···Cl**

2.90: -0.007
3.10: -0.049
3.30: -0.059
3.50: -0.054
3.70: -0.046
4.00: -0.032
4.30: -0.022
4.80: -0.012
5.30: -0.006
6.30: -0.003
7.30: -0.001
9.30: 0.000

**O=C(Cl)CCO and ethanol (CCO), H···O**

1.43: -0.128
1.63: -0.359
1.83: -0.408
2.03: -0.382
2.23: -0.331
2.53: -0.251
2.83: -0.185
3.33: -0.112
3.83: -0.070
4.83: -0.031
5.83: -0.016
7.83: -0.006

**OC/C=C/CS and ethanol (CCO), S···H**

2.23: -0.329
2.43: -0.397
2.63: -0.416
2.83: -0.400
3.03: -0.356
3.33: -0.248
3.63: -0.114
4.13: 0.072
4.63: 0.143
5.63: 0.078
6.63: 0.021
8.63: -0.002

**formaldehyde (C=O) and benzonitrile (N#Cc1ccccc1), C···N**

2.93: -0.136
3.13: -0.202
3.33: -0.217
3.53: -0.208
3.73: -0.187
4.03: -0.153
4.33: -0.121
4.83: -0.082
5.33: -0.057
6.33: -0.030
7.33: -0.018
9.33: -0.008